# Isomers, calculated (gas phase, 298.15 K)

## C13H20O (±1 kJ/mol)

isomer	ΔH relative to the lowest isomer listed (kJ/mol)
O=C[C@H]1C[C@@H](C2CC2)CC[C@@H]1C1CC1	0.0
O=C[C@H]1C[C@H](C2CC2)CC[C@@H]1C1CC1	1.9
O=C[C@H]1C[C@@H](C2CC2)CC[C@H]1C1CC1	2.4
O=C[C@H]1C[C@H](C2CC2)CC[C@H]1C1CC1	2.7

## C11H16N4O5 (±4 kJ/mol)

isomer	ΔH relative to the lowest isomer listed (kJ/mol)
CC(=O)Oc1noc(/C(C)=N/O[C@H](C)CNC=O)c1N	0.0
CC(=O)[C@]12C[C@@H](O)C[C@H]3[C@H]([N+](=O)[O-])N[C@]31NCN2C=O	108.1
C[C@]1(C[C@H](/C=N/O)[C@@H](c2ncno2)[N+](=O)[O-])CCOC1	338.5

## C16H25N (±1.1 kJ/mol)

isomer	ΔH relative to the lowest isomer listed (kJ/mol)
C#CN1CC[C@H]2CC[C@@H]3CCCC[C@H]3C[C@H]2C1	0.0
C#CN1CC[C@H]2CC[C@@H]3CCCC[C@H]3C[C@@H]2C1	3.8
C#CN1CC[C@H]2CC[C@H]3CCCC[C@H]3C[C@H]2C1	28.1
C#CN1CC[C@H]2CC[C@H]3CCCC[C@@H]3C[C@H]2C1	29.3

## C6H10OS2 (±1.7 kJ/mol)

isomer	ΔH relative to the lowest isomer listed (kJ/mol)
C=C(S)CO/C=C/SC	0.0
C=CCC(=S)C[S@](C)=O	11.4
C[S@](=O)CC(=S)C1CC1	23.5

## C8H14O3S (±0.9 kJ/mol)

isomer	ΔH relative to the lowest isomer listed (kJ/mol)
C[C@H]1CCC(=O)[C@H](S(C)(=O)=O)C1	0.0
C[C@H]1CCC(=O)[C@@H](S(C)(=O)=O)C1	9.1

## C11H9NO4 (±3 kJ/mol)

isomer	ΔH relative to the lowest isomer listed (kJ/mol)
COC(=O)COC(=O)c1cccc(C#N)c1	0.0
C=CC(=O)CC(=O)c1ccc([N+](=O)[O-])cc1	337.4
COC(=O)CC#Cc1ccc([N+](=O)[O-])cc1	406.0